Bonds broken and formed (computed, isolated molecules, 298.15 K, bond dissociation enthalpies in kJ/mol, machine-learned potential, ±2 kJ/mol)

CN(C)c1cccc(C(=O)CC#N)c1 + ammonia (N) -> N#CCN + CN(C)c1cccc(C=O)c1
Broken: C-C in CN(C)c1cccc(C(=O)CC#N)c1 313, N-H in ammonia (N) 449
Formed: C-N in N#CCN 326, C-H in CN(C)c1cccc(C=O)c1 381
ΔH = 762 - 707 = 55 kJ/mol

O=C1CC(C(F)(F)F)CCN1Cl + hydrogen chloride (Cl) -> O=C1CC(Cl)CCN1Cl + fluoroform (FC(F)F)
Broken: C-C in O=C1CC(C(F)(F)F)CCN1Cl 414, Cl-H in hydrogen chloride (Cl) 431
Formed: C-Cl in O=C1CC(Cl)CCN1Cl 353, C-H in fluoroform (FC(F)F) 446
ΔH = 845 - 799 = 46 kJ/mol